## Deprotonation enthalpies, computed (gas phase, 298.15 K, ±2 kJ/mol)

### NCc1nc(C=O)c[nH]1

| ion formed | atom | deprotonation enthalpy (kJ/mol) |
| --- | --- | --- |
| NCc1nc(C=O)c[n-]1 | N | 1400.6 |

### NCc1nc(Cc2ccccc2)c[nH]1

| ion formed | atom | deprotonation enthalpy (kJ/mol) |
| --- | --- | --- |
| NCc1nc(Cc2ccccc2)c[n-]1 | N | 1445.2 |
| [NH-]Cc1nc(Cc2ccccc2)c[nH]1 | N | 1590.0 |

### NCc1nc(F)c[nH]1

| ion formed | atom | deprotonation enthalpy (kJ/mol) |
| --- | --- | --- |
| NCc1nc(F)c[n-]1 | N | 1433.2 |

### NCc1nc(N)c[nH]1

| ion formed | atom | deprotonation enthalpy (kJ/mol) |
| --- | --- | --- |
| NCc1nc(N)c[n-]1 | N | 1462.2 |
| [NH-]c1c[nH]c(CN)n1 | N | 1582.6 |
| [NH-]Cc1nc(N)c[nH]1 | N | 1597.1 |

### NCc1nc(S)c[nH]1

| ion formed | atom | deprotonation enthalpy (kJ/mol) |
| --- | --- | --- |
| NCc1nc(S)c[n-]1 | N | 1426.0 |
| NCc1nc([S-])c[nH]1 | S | 1456.6 |

### Nc1c[nH]c(C(=O)O)n1

| ion formed | atom | deprotonation enthalpy (kJ/mol) |
| --- | --- | --- |
| Nc1c[n-]c(C(=O)O)n1 | N | 1406.1 |
| Nc1c[nH]c(C(=O)[O-])n1 | O | 1417.4 |
| [NH-]c1c[nH]c(C(=O)O)n1 | N | 1509.5 |

### Nc1c[nH]c(C(F)(F)F)n1

| ion formed | atom | deprotonation enthalpy (kJ/mol) |
| --- | --- | --- |
| Nc1c[n-]c(C(F)(F)F)n1 | N | 1407.9 |
| [NH-]c1c[nH]c(C(F)(F)F)n1 | N | 1538.6 |

### Nc1c[nH]c(C2CC2)n1

| ion formed | atom | deprotonation enthalpy (kJ/mol) |
| --- | --- | --- |
| Nc1c[n-]c(C2CC2)n1 | N | 1466.6 |
| [NH-]c1c[nH]c(C2CC2)n1 | N | 1585.2 |